Computed bond strengths (gas phase, 298.15 K, ±2 kJ/mol)

CS(=O)(=O)C(=C=O)CC1CC1

| bond | radicals formed | bond dissociation enthalpy (kJ/mol) |
| --- | --- | --- |
| C-S | [CH3] (methyl radical) + O=C=C(CC1CC1)[S](=O)=O | 303 |
| C-S | C[S](=O)=O + O=C=[C]CC1CC1 | 309 |
| C-C | [CH2]C(=C=O)S(C)(=O)=O + [CH]1CC1 | 382 |
| C-H | CS(=O)(=O)C(=C=O)[CH]C1CC1 + [H] (hydrogen atom) | 383 |
| C-C | CS(=O)(=O)[C]=C=O + [CH2]C1CC1 | 392 |
| C-H | [CH2]S(=O)(=O)C(=C=O)CC1CC1 + [H] (hydrogen atom) | 433 |
| C-H | CS(=O)(=O)C(=C=O)C[C]1CC1 + [H] (hydrogen atom) | 449 |
| C-H | CS(=O)(=O)C(=C=O)CC1[CH]C1 + [H] (hydrogen atom) | 455 |

CS(=O)(=O)C(=C=O)CCC#N

| bond | radicals formed | bond dissociation enthalpy (kJ/mol) |
| --- | --- | --- |
| C-S | [CH3] (methyl radical) + N#CCCC(=C=O)[S](=O)=O | 304 |
| C-S | C[S](=O)=O + N#CCC[C]=C=O | 309 |
| C-C | [CH2]C(=C=O)S(C)(=O)=O + [CH2]C#N | 312 |
| C-H | CS(=O)(=O)C(=C=O)[CH]CC#N + [H] (hydrogen atom) | 391 |
| C-H | CS(=O)(=O)C(=C=O)C[CH]C#N + [H] (hydrogen atom) | 391 |
| C-C | CS(=O)(=O)[C]=C=O + [CH2]CC#N | 402 |
| C-H | [CH2]S(=O)(=O)C(=C=O)CCC#N + [H] (hydrogen atom) | 433 |
| C-C | [CH2]CC(=C=O)S(C)(=O)=O + [C]#N | 505 |